Conformers (calculated, isolated molecules, atoms numbered as in the SMILES, hydrogens last, from a machine-learned potential, ±0.1 kcal/mol)

C=C[C@@H](Br)OC(=O)Cc1ccncc1:

conformer: shape | energy above the lowest (kcal/mol)
1: C1-C2-C3-Br4 -125°; C2-C3-O5-C6 152°; C3-O5-C6-O7 -2°; O5-C6-C8-C9 52°; C6-C8-C9-C10 -93° | 0.00
2: C1-C2-C3-Br4 -125°; C2-C3-O5-C6 151°; C3-O5-C6-O7 -1°; O5-C6-C8-C9 54°; C6-C8-C9-C10 77° | 0.01
3: C1-C2-C3-Br4 -120°; C2-C3-O5-C6 159°; C3-O5-C6-O7 -7°; O5-C6-C8-C9 -75°; C6-C8-C9-C10 101° | 0.34
4: C1-C2-C3-Br4 113°; C2-C3-O5-C6 156°; C3-O5-C6-O7 -1°; O5-C6-C8-C9 79°; C6-C8-C9-C10 -98° | 0.38
5: C1-C2-C3-Br4 113°; C2-C3-O5-C6 158°; C3-O5-C6-O7 -4°; O5-C6-C8-C9 170°; C6-C8-C9-C10 82° | 0.69

C=C[C@@H](Br)OC(C)=O:

1: C1-C2-C3-Br4 -121°; C2-C3-O5-C6 156°; C3-O5-C6-C7 176° | 0.00
2: C1-C2-C3-Br4 113°; C2-C3-O5-C6 157°; C3-O5-C6-C7 177° | 0.01
3: C1-C2-C3-Br4 8°; C2-C3-O5-C6 153°; C3-O5-C6-C7 175° | 1.29

C=C[C@@H](C#CC)OC(=O)COc1ccccc1:

1: C1-C2-C3-C4 128°; C2-C3-O7-C8 86°; C3-O7-C8-O9 7°; O7-C8-C10-O11 25°; C8-C10-O11-C12 67° | 0.00
2: C1-C2-C3-C4 7°; C2-C3-O7-C8 146°; C3-O7-C8-O9 3°; O7-C8-C10-O11 21°; C8-C10-O11-C12 66° | 0.07
3: C1-C2-C3-C4 5°; C2-C3-O7-C8 99°; C3-O7-C8-O9 5°; O7-C8-C10-O11 30°; C8-C10-O11-C12 65° | 0.51
4: C1-C2-C3-C4 0°; C2-C3-O7-C8 82°; C3-O7-C8-O9 1°; O7-C8-C10-O11 -169°; C8-C10-O11-C12 75° | 0.53
5: C1-C2-C3-C4 1°; C2-C3-O7-C8 81°; C3-O7-C8-O9 1°; O7-C8-C10-O11 -170°; C8-C10-O11-C12 74° | 0.53